Geometry and vibrations (calculated, isolated molecules, Å, at the energy minimum):

**C=C[C@H]1CC[C@@H](NCc2nncc3[nH]nnc23)[C@H](OC(F)(F)F)O1, C13H15F3N6O2**

39
C=C[C@H]1CC[C@@H](NCc2nncc3[nH]nnc23)[C@H](OC(F)(F)F)O1
H 0.479 -1.095 0.120
N 2.888 -0.458 0.904
H -0.713 0.570 1.566
H -2.149 -1.312 -1.400
H -0.628 1.777 -2.548
C -1.065 0.363 0.557
F -4.349 1.573 -2.808
C -0.467 -2.502 -1.923
N 3.016 -1.544 2.759
H 1.350 0.819 -0.763
N 0.854 1.663 -0.507
N 3.322 -1.550 1.440
C -1.189 -3.558 -2.288
N 1.220 1.347 4.168
F -2.532 1.901 -3.921
C 2.283 0.284 1.892
N 1.134 2.025 2.994
F -3.180 -0.097 -3.480
H 2.485 2.648 0.287
H -2.269 -3.547 -2.223
C -1.058 -1.256 -1.356
H 0.615 -2.515 -2.002
C 1.489 2.339 0.609
C -0.610 -1.011 0.079
H 0.926 3.238 0.857
C -0.582 1.448 -0.412
C 2.360 -0.406 3.086
H 3.289 -2.329 3.324
C 1.802 0.168 4.239
O -0.619 -0.180 -2.209
C 1.637 1.534 1.875
H -1.035 2.405 -0.152
H -1.020 -1.799 0.712
H -0.721 -4.456 -2.664
O -2.476 1.197 -1.805
H 1.816 -0.303 5.212
C -3.109 1.140 -2.988
C -1.037 1.084 -1.819
H -2.156 0.396 0.589

Frequencies (harmonic, cm-1): 12, 22, 33, 38, 54, 61, 77, 102, 133, 154, 163, 210, 223, 237, 251, 267, 283, 306, 330, 376, 384, 439, 449, 455, 459, 513, 524, 535, 537, 559, 600, 605, 627, 637, 673, 676, 688, 706, 720, 739, 755, 810, 843, 870, 880, 901, 905, 922, 947, 951, 971, 995, 1007, 1016, 1024, 1032, 1035, 1043, 1077, 1091, 1116, 1146, 1166, 1175, 1199, 1212, 1222, 1234, 1236, 1265, 1277, 1292, 1297, 1303, 1314, 1325, 1337, 1348, 1352, 1366, 1368, 1384, 1396, 1403, 1408, 1423, 1454, 1471, 1472, 1477, 1490, 1502, 1518, 1626, 1641, 1701, 3039, 3047, 3047, 3051, 3070, 3094, 3105, 3111, 3142, 3145, 3159, 3198, 3240, 3541, 3668
Zero-point energy: 780.6 kJ/mol
Entropy at 298.15 K (vibrations below 60 cm^-1 counted as 60): 622.8 J/(mol K)
Rotational constants (GHz): 0.457, 0.137, 0.118

**Cc1nnoc1/C=N\O, C4H5N3O2**

14
Cc1nnoc1/C=N\O
H 1.767 1.276 -0.333
H 0.802 1.956 -1.648
H 0.184 1.957 0.013
C -0.584 -0.794 -0.220
H -2.016 -1.338 1.326
N -0.498 -0.400 2.206
C 0.757 1.395 -0.719
O -0.974 -1.823 -0.995
O 0.737 0.176 1.931
C 0.132 0.075 -0.987
N -0.454 -1.574 -2.282
C -1.070 -0.845 1.151
H 1.048 0.421 2.805
N 0.168 -0.483 -2.250

Frequencies (harmonic, cm-1): 54, 125, 168, 190, 246, 298, 383, 430, 548, 573, 679, 684, 704, 744, 857, 892, 958, 984, 1026, 1070, 1196, 1218, 1325, 1356, 1411, 1417, 1438, 1491, 1497, 1655, 1698, 3064, 3138, 3160, 3206, 3836
Zero-point energy: 261.5 kJ/mol
Entropy at 298.15 K (vibrations below 60 cm^-1 counted as 60): 374.5 J/(mol K)
Rotational constants (GHz): 3.043, 1.423, 1.022